**Electron affinities of radicals (calculated, gas phase, 298.15 K, machine-learned potential, ±0.5 kcal/mol)**

| radical | anion | electron affinity (kcal/mol) |
| --- | --- | --- |
| [NH]Cc1cccc(C(=O)NCS)c1 | [NH-]Cc1cccc(C(=O)NCS)c1 | 32.8 |
| NCc1cccc(C(=O)[N]CS)c1 | NCc1cccc(C(=O)[N-]CS)c1 | 74.7 |
| NCc1cccc(C(=O)NC[S])c1 | NCc1cccc(C(=O)NC[S-])c1 | 60.6 |
| [CH2]C(=O)Oc1ccncc1CN | [CH2-]C(=O)Oc1ccncc1CN | 59.6 |
| CC(=O)Oc1ccncc1C[NH] | CC(=O)Oc1ccncc1C[NH-] | 36.4 |
| [CH2]S(=O)(=O)CC([SiH3])CO | [CH2-]S(=O)(=O)CC([SiH3])CO | 62.9 |
| CS(=O)(=O)[CH]C([SiH3])CO | CS(=O)(=O)[CH-]C([SiH3])CO | 55.8 |
| CS(=O)(=O)CC([SiH3])C[O] | CS(=O)(=O)CC([SiH3])C[O-] | 65.1 |